A distorted molecule: computed positions (Å), relaxed positions (Å), forces (eV/Å, ±0.009) and work on the way back, half of force times distance (eV); atoms in the order of the SMILES, hydrogens last

CN(C)C[C@@](N)(O)CCO:

Positions:
C1 0.932 0.117 2.258
N2 0.750 0.655 0.985
C3 1.177 1.975 0.779
C4 -0.668 0.268 0.575
C5 -0.955 0.089 -0.907
N6 -2.144 0.334 -1.409
O7 -0.130 0.677 -1.759
C8 -0.646 -1.568 -1.246
C9 0.686 -2.008 -0.705
O10 1.717 -1.046 -1.086
H11 0.396 0.558 3.144
H12 0.674 -1.025 2.456
H13 1.973 0.087 2.664
H14 0.506 2.428 1.576
H15 0.768 2.140 -0.278
H16 2.092 2.227 1.069
H17 -1.196 1.316 0.713
H18 -1.080 -0.525 1.251
H19 -2.447 1.344 -1.088
H20 -2.581 0.004 -2.078
H21 0.544 0.394 -1.870
H22 -1.601 -2.012 -0.834
H23 -0.884 -1.556 -2.289
H24 0.623 -2.099 0.243
H25 0.963 -2.863 -1.285
H26 1.710 -0.425 -0.408

Relaxed positions:
C1 0.856 0.101 2.302
N2 0.642 0.548 0.930
C3 1.042 1.948 0.812
C4 -0.760 0.366 0.538
C5 -0.980 0.030 -0.948
N6 -2.371 0.292 -1.213
O7 -0.173 0.861 -1.782
C8 -0.702 -1.439 -1.278
C9 0.645 -1.966 -0.793
O10 1.717 -1.071 -1.051
H11 0.247 0.667 3.019
H12 0.608 -0.955 2.392
H13 1.905 0.233 2.564
H14 0.477 2.580 1.512
H15 0.861 2.296 -0.199
H16 2.103 2.042 1.042
H17 -1.337 1.270 0.775
H18 -1.191 -0.446 1.124
H19 -2.536 1.289 -1.153
H20 -2.585 0.020 -2.165
H21 0.677 0.412 -1.880
H22 -1.497 -2.048 -0.845
H23 -0.763 -1.532 -2.365
H24 0.596 -2.177 0.280
H25 0.873 -2.903 -1.297
H26 1.642 -0.420 -0.322

Forces:
C1 1.129 -2.862 4.268
N2 -0.583 -5.553 -1.338
C3 -7.321 0.506 -0.855
C4 -0.613 4.743 0.492
C5 3.677 -7.570 -0.610
N6 -1.702 8.566 10.704
O7 -19.761 13.593 1.804
C8 -3.310 2.452 1.677
C9 0.363 1.683 -8.056
O10 -0.276 -2.518 -1.503
H11 -0.213 0.496 -0.895
H12 0.201 2.074 -1.291
H13 -0.292 0.535 -0.920
H14 0.431 1.381 -1.057
H15 1.355 0.939 1.530
H16 4.191 0.424 0.383
H17 0.030 -1.724 0.694
H18 0.409 0.919 -0.898
H19 0.275 -2.814 -1.371
H20 -4.334 -4.164 -7.896
H21 23.669 -10.373 -3.354
H22 1.409 -0.281 0.235
H23 0.936 -0.389 -0.940
H24 0.011 -1.056 6.533
H25 0.290 -0.993 0.488
H26 0.033 1.985 2.178

Work:
C1 0.074
N2 0.365
C3 0.473
C4 0.252
C5 0.190
N6 1.062
O7 1.655
C8 0.224
C9 0.382
O10 0.005
H11 0.099
H12 0.107
H13 0.095
H14 0.133
H15 0.197
H16 -0.021
H17 0.059
H18 0.071
H19 0.110
H20 0.319
H21 1.497
H22 0.077
H23 0.088
H24 0.162
H25 0.004
H26 0.097

Sum of the work: 7.775 eV. Energy above the relaxed shape: 7.318 eV